**Enthalpies of isomers of C6H11F2NO (calculated, gas phase, 298.15 K, from a machine-learned potential, ±0.5 kcal/mol)**

isomer: relative enthalpy (kcal/mol)
- CCC(=O)N(C)CC(F)F: 0.0
- CC/N=C(\CC(F)F)OC: 17.8
- CN(C)CC(=O)CC(F)F: 19.5
- CN(/C=C/C(F)F)CCO: 29.3
- CN(/C=C/CO)CC(F)F: 31.5